Computed geometry and vibrations of C=C[C@@H]1[C@@H](Cl)C[C@@]1(OC)[C@H](C)N(N)[C@H](CF)CC(F)(F)F, C13H21ClF4N2O (gas phase, Å, at the energy minimum)

42
C=C[C@@H]1[C@@H](Cl)C[C@@]1(OC)[C@H](C)N(N)[C@H](CF)CC(F)(F)F C13H21ClF4N2O
N -1.2726 -0.2981 -1.6526
H -3.2684 0.6999 0.8878
C -0.2422 -0.9653 1.0988
H -0.9008 1.0185 1.3754
C 2.9303 -0.7171 -0.9840
F 1.6378 1.4441 -3.4337
H -2.7331 -0.4791 2.0929
H 1.6409 -2.3353 -0.6437
H -0.8769 1.5039 -2.9460
F 0.7991 2.3707 1.1626
H -0.8385 -1.1639 -1.3520
H -2.1991 -2.7383 1.7177
H -0.6913 -3.6524 1.9367
C 0.9244 2.5395 -3.1517
H 0.6776 3.5552 -0.4369
H 0.0766 -0.1485 3.0817
Cl 2.8068 -1.0701 3.2731
C 0.0533 -1.1304 2.6118
C -2.6333 -0.1677 1.0527
C -0.3097 2.2181 -2.3574
H -2.9878 -0.9800 0.4198
C -0.0133 1.5975 -0.9881
F 1.7548 3.3850 -2.5137
C -1.1888 0.1927 0.7282
H -2.2606 -0.4811 -1.7644
H 1.5539 -2.6299 2.0677
C 1.9631 -1.3524 -0.3215
H 1.5752 0.2401 1.0559
F 0.6074 3.1180 -4.3168
C 1.3019 -0.8007 0.8887
O -0.6231 -2.1882 0.4578
H 3.4064 -1.1593 -1.8471
C 0.1140 2.7390 0.0053
H -0.8943 3.1335 -2.2574
H -0.8764 3.0893 0.3001
C -1.3336 -3.1574 1.2050
C 1.4666 -1.5572 2.2202
N -1.1336 0.7078 -0.6479
H -1.6740 -3.8980 0.4861
H -0.5497 -1.8090 3.2079
H 3.2705 0.2643 -0.6784
H 0.9405 1.0623 -1.0407

Frequencies (harmonic, cm-1): 23, 31, 38, 60, 76, 85, 94, 97, 115, 137, 170, 178, 184, 196, 209, 226, 246, 255, 276, 286, 287, 297, 311, 324, 339, 352, 386, 393, 403, 444, 472, 498, 521, 534, 542, 581, 610, 628, 676, 712, 753, 781, 825, 860, 869, 882, 914, 946, 953, 974, 984, 1014, 1021, 1028, 1045, 1059, 1065, 1067, 1088, 1110, 1118, 1130, 1154, 1167, 1176, 1181, 1184, 1195, 1207, 1231, 1238, 1251, 1258, 1278, 1284, 1291, 1310, 1311, 1322, 1330, 1350, 1354, 1363, 1386, 1402, 1422, 1431, 1443, 1470, 1477, 1484, 1489, 1500, 1508, 1511, 1513, 1529, 1687, 1698, 3021, 3036, 3041, 3064, 3073, 3082, 3094, 3104, 3108, 3116, 3120, 3133, 3137, 3141, 3148, 3150, 3155, 3168, 3237, 3477, 3567
Zero-point energy: 214.9 kcal/mol
Entropy at 298.15 K (vibrations below 60 cm^-1 counted as 60): 654.8 J/(mol K)
Rotational constants (GHz): 0.412, 0.182, 0.161